Calculated tautomers (gas phase, 298.15 K, ±0.5 kcal/mol)

| tautomer A | tautomer B | ΔH (A to B) (kcal/mol) | ΔG (A to B) (kcal/mol) |
| --- | --- | --- | --- |
| N=C(O)c1cnc(CN)nc1 | NCc1ncc(C(N)=O)cn1 | -11.4 | -11.7 |
| NCC1=NCC(=O)C=N1 | NCc1ncc(O)cn1 | -19.0 | -18.5 |
| N=c1ncc(N)c[nH]1 | Nc1cnc(N)nc1 | -19.6 | -19.2 |
| Nc1cnc(=S)[nH]c1 | Nc1cnc(S)nc1 | -9.7 | -9.6 |
| N=c1ncc(-c2ccccc2)c[nH]1 | Nc1ncc(-c2ccccc2)cn1 | -17.5 | -17.0 |
| N=C1N=CC(=C(O)O)C=N1 | Nc1ncc(C(=O)O)cn1 | -49.1 | -49.2 |
| N=c1ncc(C(=O)O)c[nH]1 | Nc1ncc(C(=O)O)cn1 | -15.9 | -16.4 |
| N=C1N=CC(C(=O)O)C=N1 | Nc1ncc(C(=O)O)cn1 | -39.4 | -39.6 |